Calculated geometry (isolated molecules, Å, at the energy minimum)

COC(=O)/C=C/C=C\B(O)O, C6H9BO4:

20
COC(=O)/C=C/C=C\B(O)O
C 0.250 1.115 0.507
H -0.474 -0.443 2.485
C 0.653 1.903 -0.673
H 2.296 3.547 -1.887
H -0.910 -3.458 -1.635
O 0.681 1.507 -1.812
H -0.134 -0.621 -0.600
H -1.133 -2.681 2.482
B -1.020 -3.203 0.276
C 1.425 3.980 -1.401
C -0.509 -0.962 1.532
O -0.791 -2.759 -0.989
H 1.669 4.939 -0.959
C -0.889 -2.257 1.511
H 0.627 4.083 -2.131
H -1.522 -4.772 1.335
O -1.376 -4.516 0.425
O 1.003 3.152 -0.313
C -0.124 -0.168 0.381
H 0.277 1.612 1.467

Rotational constants (GHz): 3.502, 0.375, 0.339

COC(=O)/C=C\C=C\B(O)O, C6H9BO4:

20
COC(=O)/C=C\C=C\B(O)O
H 2.209 -2.063 -0.092
C -0.949 0.254 1.148
H 2.517 -4.181 2.448
H -1.463 0.177 2.099
C -0.969 2.810 -2.937
C -0.794 1.466 -1.038
H 0.645 -0.629 -0.009
C -1.367 1.210 0.298
O 1.798 -3.581 2.658
H -1.594 3.628 -3.278
H 0.074 3.112 -2.898
B 1.596 -2.672 1.666
O 2.402 -2.733 0.564
O 0.118 0.876 -1.568
O -1.443 2.486 -1.626
C 0.456 -1.625 1.858
H -1.066 1.951 -3.595
C 0.125 -0.700 0.937
H -0.111 -1.643 2.784
H -2.185 1.857 0.580

Rotational constants (GHz): 3.143, 0.382, 0.341